Computed positions (bohr) and forces (hartree/bohr, ±0.00018), distorted molecules. Atoms in the order of the SMILES, hydrogens last

**COC(=O)[C@H](O)[C@@H](O)Cc1ccc(C#N)cc1**

Energy above the relaxed shape: 0.0766 hartree

atom  x (bohr)  y (bohr)  z (bohr)  Fx (hartree/bohr)  Fy (hartree/bohr)  Fz (hartree/bohr)
C1    2.511     -7.468    -2.815    -0.0009            -0.0007            0.0029
O2    1.598     -5.052    -1.979    0.0013             0.0069             0.0032
C3    -0.286    -5.156    -0.329    -0.0255            -0.0235            -0.0251
O4    -1.188    -7.077    0.507     0.0076             -0.0212            0.0139
C5    -1.666    -2.855    0.190     0.1601             0.1019             0.0644
O6    -3.224    -2.839    2.158     -0.0499            -0.0273            0.0085
C7    -2.086    -1.050    -1.828    -0.0271            -0.0005            -0.0207
O8    -3.977    -2.421    -3.122    -0.0276            0.0036             -0.0332
C9    -3.053    1.566     -1.065    0.0021             -0.0020            0.0040
C10   -1.050    3.166     0.148     0.0015             0.0007             0.0004
C11   -0.892    3.369     2.773     0.0000             -0.0001            -0.0004
C12   1.000     4.791     3.901     0.0001             0.0001             -0.0004
C13   2.776     6.031     2.395     -0.0002            -0.0004            0.0001
C14   4.738     7.503     3.549     0.0007             0.0006             0.0003
N15   6.325     8.690     4.479     -0.0008            -0.0006            -0.0004
C16   2.644     5.843     -0.234    -0.0002            -0.0002            0.0007
C17   0.742     4.418     -1.334    -0.0014            -0.0007            0.0004
H18   3.148     -8.576    -1.209    0.0003             -0.0001            -0.0006
H19   1.013     -8.478    -3.792    0.0000             0.0002             0.0002
H20   4.062     -7.058    -4.084    0.0000             0.0006             0.0001
H21   0.385     -1.579    1.369     -0.0317            -0.0295            -0.0310
H22   -3.329    -4.625    2.528     -0.0091            -0.0044            0.0113
H23   -0.508    -0.859    -3.138    0.0020             -0.0044            0.0059
H24   -5.266    -2.811    -1.896    -0.0020            0.0013             -0.0035
H25   -4.638    1.318     0.227     -0.0004            0.0006             -0.0002
H26   -3.761    2.473     -2.774    0.0004             -0.0012            -0.0005
H27   -2.261    2.393     3.936     0.0001             0.0000             0.0001
H28   1.113     4.950     5.933     0.0000             -0.0001            0.0000
H29   4.020     6.812     -1.385    0.0004             0.0003             -0.0004
H30   0.632     4.285     -3.372    0.0001             0.0001             -0.0002

**CSC[C@H](Cl)C#N**

Energy above the relaxed shape: 0.0949 hartree

atom  x (bohr)  y (bohr)  z (bohr)  Fx (hartree/bohr)  Fy (hartree/bohr)  Fz (hartree/bohr)
C1    3.265     -1.267    -1.349    -0.0059            -0.0214            -0.0405
S2    2.409     0.018     2.054     0.0860             -0.0113            -0.0563
C3    -0.615    -0.632    1.829     -0.1210            -0.0202            -0.0188
C4    -2.425    1.623     0.906     0.0987             0.0349             0.0173
Cl5   -5.398    0.798     1.454     -0.0523            -0.0051            0.0098
C6    -1.851    2.013     -1.815    -0.0646            -0.0213            0.1700
N7    -1.022    2.551     -3.633    0.0599             0.0389             -0.1542
H8    2.687     -3.428    -1.498    0.0072             0.0453             0.0128
H9    5.391     -1.321    -1.791    -0.0317            0.0103             0.0157
H10   2.192     -0.282    -3.179    0.0298             -0.0190            0.0595
H11   -1.383    -0.856    3.706     0.0008             -0.0081            0.0105
H12   -1.440    -2.326    0.674     0.0294             0.0222             0.0208
H13   -1.528    3.442     2.251     -0.0362            -0.0452            -0.0466

**CCC/C(=N/C)OC**

Energy above the relaxed shape: 0.0164 hartree

atom  x (bohr)  y (bohr)  z (bohr)  Fx (hartree/bohr)  Fy (hartree/bohr)  Fz (hartree/bohr)
C1    3.431     -4.149    2.309     -0.0101            0.0157             0.0083
C2    0.846     -2.824    1.676     0.0366             0.0069             0.0347
C3    1.231     -0.437    0.121     0.0285             -0.0043            0.0405
C4    -1.164    0.822     -0.457    -0.0009            0.0238             -0.0120
N5    -3.272    0.013     0.223     -0.0164            -0.0132            0.0155
C6    -5.493    1.489     -0.427    -0.0008            -0.0235            -0.0415
O7    -1.097    3.034     -1.774    0.0300             0.0108             -0.0142
C8    1.378     3.939     -2.613    -0.0366            0.0411             0.0153
H9    3.153     -5.889    3.413     -0.0008            0.0079             -0.0025
H10   4.509     -4.676    0.631     -0.0025            0.0031             -0.0011
H11   4.591     -2.809    3.447     -0.0050            -0.0116            -0.0073
H12   -0.330    -4.096    0.778     -0.0246            -0.0255            -0.0253
H13   -0.158    -2.410    3.456     0.0068             0.0028             -0.0067
H14   2.264     -0.984    -1.546    0.0045             0.0037             -0.0104
H15   2.539     0.854     1.307     -0.0204            -0.0154            -0.0224
H16   -5.622    1.568     -2.604    -0.0025            0.0022             0.0327
H17   -7.117    0.450     0.294     -0.0010            0.0060             -0.0013
H18   -5.438    3.384     0.269     0.0008             0.0119             0.0055
H19   2.506     4.526     -1.011    0.0047             -0.0075            0.0046
H20   2.332     2.680     -3.816    0.0098             -0.0182            -0.0135
H21   0.978     5.750     -3.601    -0.0003            -0.0169            0.0012

**CC#CCC(=O)SCC(F)F**

Energy above the relaxed shape: 0.0054 hartree

atom  x (bohr)  y (bohr)  z (bohr)  Fx (hartree/bohr)  Fy (hartree/bohr)  Fz (hartree/bohr)
C1    -6.224    -0.306    3.696     -0.0001            0.0004             0.0002
C2    -4.496    -1.431    1.867     0.0012             -0.0007            -0.0012
C3    -3.071    -2.371    0.357     -0.0017            0.0021             0.0014
C4    -1.279    -3.439    -1.449    -0.0139            0.0646             -0.0159
C5    1.203     -1.991    -1.334    -0.0001            0.0022             -0.0009
O6    2.916     -2.548    0.055     0.0000             -0.0007            0.0003
S7    1.297     0.635     -3.415    -0.0002            0.0000             -0.0001
C8    4.374     1.809     -2.586    0.0005             0.0000             0.0001
C9    4.323     3.339     -0.182    0.0003             -0.0002            -0.0003
F10   6.725     4.036     0.403     -0.0002            0.0000             -0.0001
F11   2.982     5.496     -0.538    -0.0002            0.0002             0.0001
H12   -6.443    -1.527    5.335     -0.0001            0.0000             -0.0001
H13   -5.508    1.513     4.338     -0.0001            -0.0003            -0.0001
H14   -8.078    -0.006    2.856     0.0002             -0.0001            0.0001
H15   -2.052    -3.354    -3.358    0.0000             0.0011             -0.0001
H16   -0.892    -5.244    -1.024    0.0146             -0.0687            0.0162
H17   5.019     3.003     -4.130    -0.0001            -0.0001            0.0002
H18   5.644     0.212     -2.346    -0.0001            0.0002             0.0000
H19   3.526     2.328     1.421     0.0000             0.0000             0.0001